## Computed vibrations (isolated molecules, harmonic)

### COC/C=C/c1cccc(P(C)C)c1, C12H17OP

Frequencies (harmonic, cm-1): 18, 24, 58, 76, 94, 108, 126, 182, 199, 205, 214, 236, 264, 271, 298, 334, 374, 407, 430, 441, 512, 586, 622, 683, 703, 706, 724, 790, 827, 842, 884, 899, 916, 926, 932, 951, 968, 991, 997, 1006, 1017, 1100, 1114, 1127, 1158, 1186, 1189, 1217, 1236, 1282, 1305, 1316, 1321, 1328, 1347, 1354, 1397, 1449, 1465, 1467, 1477, 1477, 1479, 1494, 1499, 1509, 1518, 1616, 1637, 1705, 2992, 2998, 3028, 3030, 3062, 3086, 3115, 3116, 3129, 3129, 3131, 3142, 3159, 3170, 3177, 3178, 3198
Zero-point energy: 7.095 eV
Entropy at 298.15 K (vibrations below 60 cm^-1 counted as 60): 532.9 J/(mol K)
Rotational constants (GHz): 1.128, 0.243, 0.221

### N#Cc1ccc(C/C=C/OC(F)(F)F)cc1, C11H8F3NO

Frequencies (harmonic, cm-1): 3, 29, 29, 58, 87, 123, 150, 156, 249, 253, 323, 337, 388, 408, 421, 444, 470, 539, 548, 583, 625, 655, 656, 697, 707, 767, 790, 826, 857, 867, 913, 935, 967, 977, 991, 1018, 1042, 1127, 1165, 1199, 1204, 1209, 1219, 1236, 1254, 1313, 1319, 1325, 1349, 1355, 1386, 1444, 1491, 1549, 1613, 1662, 1742, 2282, 3034, 3071, 3180, 3184, 3184, 3210, 3211, 3219
Zero-point energy: 4.626 eV
Entropy at 298.15 K (vibrations below 60 cm^-1 counted as 60): 507.0 J/(mol K)
Rotational constants (GHz): 0.851, 0.253, 0.218